Computed acidities (gas phase, 298.15 K, ±1.9 kJ/mol)

O=CC1CCNCC1:

ion formed: atom, deprotonation enthalpy (kJ/mol)
O=C[C-]1CCNCC1: C, 1514.0
O=CC1CC[N-]CC1: N, 1604.0

C#CCCCCC#N:

C#CCCC[CH-]C#N: C, 1550.1
[C-]#CCCCCC#N: C, 1555.9

COCCCO:

COCCC[O-]: O, 1574.0

NC(=O)COCCl:

[NH-]C(=O)COCCl: N, 1468.0
NC(=O)[CH-]OCCl: C, 1537.7

O=CC1=CCCS1(=O)=O:

O=CC1=CC[CH-]S1(=O)=O: C, 1516.0

CC#CCC(=O)CSC:

CC#C[CH-]C(=O)CSC: C, 1459.6
CC#CCC(=O)[CH-]SC: C, 1480.3